Computed reaction thermochemistry (isolated molecules, 298.15 K, ±0.7 kcal/mol)

{"reaction": "N#CCCC(=O)C(=O)CC=O + hydrogen peroxide, OO -> N#CCCC(=O)C(=O)CC(=O)O + water, O", "type": "oxidation of the C(=O)-H group with hydrogen peroxide", "heat_of_reaction_kcal_per_mol": -88.5, "delta_g_kcal_per_mol": -86.9, "log10_k": 63.7}
{"reaction": "N#CCCC(=O)C(=O)CC=O + water, O -> NC(=O)CCC(=O)C(=O)CC=O", "type": "addition of water to the C≡N bond", "heat_of_reaction_kcal_per_mol": -19.5, "delta_g_kcal_per_mol": -7.9, "log10_k": 5.8}
{"reaction": "N#CCCC(=O)C(=O)CC=O + hydrogen, [H][H] -> N#CCCC(=O)C(=O)CCO", "type": "hydrogenation of the C=O bond", "heat_of_reaction_kcal_per_mol": -19.2, "delta_g_kcal_per_mol": -9.8, "log10_k": 7.2}
{"reaction": "N#CCCC(=O)C(=O)CC=O + hydrogen cyanide, C#N -> N#CCCC(=O)C(O)(C#N)CC=O", "type": "addition of hydrogen cyanide to the carbonyl group", "heat_of_reaction_kcal_per_mol": -12.5, "delta_g_kcal_per_mol": -0.7, "log10_k": 0.5}
{"reaction": "N#CCCC(=O)C(=O)CC=O + methanol, CO -> COC(O)(CC=O)C(=O)CCC#N", "type": "addition of methanol to the carbonyl group", "heat_of_reaction_kcal_per_mol": -12.9, "delta_g_kcal_per_mol": 0.8, "log10_k": -0.6}
{"reaction": "N#CCCC(=O)C(=O)CC=O + methane, C -> CCCC#N + O=CCC(=O)C=O", "type": "exchange of groups with methane", "heat_of_reaction_kcal_per_mol": 10.2, "delta_g_kcal_per_mol": 8.0, "log10_k": -5.8}
{"reaction": "N#CCCC(=O)C(=O)CC=O + methylamine, CN -> CN=C(CC=O)C(=O)CCC#N + water, O", "type": "imine formation with methylamine", "heat_of_reaction_kcal_per_mol": -5.2, "delta_g_kcal_per_mol": -4.3, "log10_k": 3.2}
{"reaction": "N#CCCC(=O)C(=O)CC=O + hydroxylamine, NO -> N#CCCC(=O)C(=O)CC=NO + water, O", "type": "oxime formation", "heat_of_reaction_kcal_per_mol": -15.3, "delta_g_kcal_per_mol": -12.3, "log10_k": 9.0}
{"reaction": "NC(=O)CC(=O)C(=O)CC(F)F + chlorine, ClCl -> NC(=O)CC(=O)C(=O)CC(F)(F)Cl + hydrogen chloride, Cl", "type": "chlorination of a saturated carbon", "heat_of_reaction_kcal_per_mol": -27.9, "delta_g_kcal_per_mol": -26.7, "log10_k": 19.5}
{"reaction": "NC(=O)CC(=O)C(=O)CC(F)F + water, O -> NC(=O)CC(=O)C(O)(O)CC(F)F", "type": "hydration of the carbonyl group", "heat_of_reaction_kcal_per_mol": -11.3, "delta_g_kcal_per_mol": 1.5, "log10_k": -1.1}
{"reaction": "NC(=O)CC(=O)C(=O)CC(F)F + methylamine, CN -> CN=C(CC(N)=O)C(=O)CC(F)F + water, O", "type": "imine formation with methylamine", "heat_of_reaction_kcal_per_mol": -5.4, "delta_g_kcal_per_mol": -3.6, "log10_k": 2.6}
{"reaction": "NC(=O)CC(=O)C(=O)CC(F)F + methylamine, CN -> CN=C(CC(F)F)C(=O)CC(N)=O + water, O", "type": "imine formation with methylamine", "heat_of_reaction_kcal_per_mol": -5.2, "delta_g_kcal_per_mol": -3.8, "log10_k": 2.8}
{"reaction": "NC(=O)CC(=O)C(=O)CC(F)F + chlorine, ClCl -> NC(=O)C(Cl)C(=O)C(=O)CC(F)F + hydrogen chloride, Cl", "type": "chlorination of a saturated carbon", "heat_of_reaction_kcal_per_mol": -24.0, "delta_g_kcal_per_mol": -22.9, "log10_k": 16.8}
{"reaction": "NC(=O)CC(=O)C(=O)CC(F)F + methane, C -> CC(=O)C(=O)CC(N)=O + CC(F)F", "type": "exchange of groups with methane", "heat_of_reaction_kcal_per_mol": -0.4, "delta_g_kcal_per_mol": -3.0, "log10_k": 2.2}
{"reaction": "NC(=O)CC(=O)C(=O)CC(F)F + hydrogen, [H][H] -> NC(=O)CC(=O)C(O)CC(F)F", "type": "hydrogenation of the C=O bond", "heat_of_reaction_kcal_per_mol": -21.9, "delta_g_kcal_per_mol": -12.2, "log10_k": 8.9}
{"reaction": "NC(=O)CC(=O)C(=O)CC(F)F + hydrogen cyanide, C#N -> N#CC(O)(CC(F)F)C(=O)CC(N)=O", "type": "addition of hydrogen cyanide to the carbonyl group", "heat_of_reaction_kcal_per_mol": -12.7, "delta_g_kcal_per_mol": 0.4, "log10_k": -0.3}
{"reaction": "NCC(=O)C(=O)CCCl + chlorine, ClCl -> NCC(=O)C(=O)C(Cl)CCl + hydrogen chloride, Cl", "type": "chlorination of a saturated carbon", "heat_of_reaction_kcal_per_mol": -26.2, "delta_g_kcal_per_mol": -25.1, "log10_k": 18.4}
{"reaction": "NCC(=O)C(=O)CCCl -> C=CC(=O)C(=O)CN + hydrogen chloride, Cl", "type": "loss of hydrogen chloride", "heat_of_reaction_kcal_per_mol": 13.8, "delta_g_kcal_per_mol": 3.5, "log10_k": -2.6}
{"reaction": "NCC(=O)C(=O)CCCl + hydroxylamine, NO -> NCC(=O)C(CCCl)=NO + water, O", "type": "oxime formation", "heat_of_reaction_kcal_per_mol": -15.0, "delta_g_kcal_per_mol": -13.0, "log10_k": 9.5}
{"reaction": "NCC(=O)C(=O)CCCl + methane, C -> CCCCl + NCC(=O)C=O", "type": "exchange of groups with methane", "heat_of_reaction_kcal_per_mol": 9.5, "delta_g_kcal_per_mol": 7.5, "log10_k": -5.5}
{"reaction": "NCC(=O)C(=O)CCCl + water, O -> NCC(=O)C(=O)CCO + hydrogen chloride, Cl", "type": "exchange of chlorine for hydroxyl", "heat_of_reaction_kcal_per_mol": 3.9, "delta_g_kcal_per_mol": 5.0, "log10_k": -3.7}
{"reaction": "NCC(=O)C(=O)CCCl + hydrogen, [H][H] -> NCC(=O)C(O)CCCl", "type": "hydrogenation of the C=O bond", "heat_of_reaction_kcal_per_mol": -20.7, "delta_g_kcal_per_mol": -10.5, "log10_k": 7.7}
{"reaction": "NCC(=O)C(=O)CCCl + methylamine, CN -> CN=C(CCCl)C(=O)CN + water, O", "type": "imine formation with methylamine", "heat_of_reaction_kcal_per_mol": -5.3, "delta_g_kcal_per_mol": -3.6, "log10_k": 2.7}
{"reaction": "NCC(=O)C(=O)CCCl + hydroxylamine, NO -> NCC(=NO)C(=O)CCCl + water, O", "type": "oxime formation", "heat_of_reaction_kcal_per_mol": -13.5, "delta_g_kcal_per_mol": -11.2, "log10_k": 8.2}
{"reaction": "NCC(=O)C(=O)Cc1ccco1 + hydroxylamine, NO -> NCC(=NO)C(=O)Cc1ccco1 + water, O", "type": "oxime formation", "heat_of_reaction_kcal_per_mol": -13.4, "delta_g_kcal_per_mol": -10.4, "log10_k": 7.6}
{"reaction": "NCC(=O)C(=O)Cc1ccco1 + chlorine, ClCl -> NCC(=O)C(=O)Cc1ccc(Cl)o1 + hydrogen chloride, Cl", "type": "chlorination of the aromatic ring", "heat_of_reaction_kcal_per_mol": -26.3, "delta_g_kcal_per_mol": -25.5, "log10_k": 18.7}
{"reaction": "NCC(=O)C(=O)Cc1ccco1 + methylamine, CN -> CN=C(Cc1ccco1)C(=O)CN + water, O", "type": "imine formation with methylamine", "heat_of_reaction_kcal_per_mol": -5.1, "delta_g_kcal_per_mol": -3.5, "log10_k": 2.5}
{"reaction": "NCC(=O)C(=O)Cc1ccco1 + methanol, CO -> COC(O)(CN)C(=O)Cc1ccco1", "type": "addition of methanol to the carbonyl group", "heat_of_reaction_kcal_per_mol": -12.3, "delta_g_kcal_per_mol": 2.0, "log10_k": -1.5}
{"reaction": "NCC(=O)C(=O)Cc1ccco1 + water, O -> NCC(O)(O)C(=O)Cc1ccco1", "type": "hydration of the carbonyl group", "heat_of_reaction_kcal_per_mol": -11.3, "delta_g_kcal_per_mol": 1.9, "log10_k": -1.4}
{"reaction": "NCC(=O)C(=O)Cc1ccco1 + chlorine, ClCl -> NCC(=O)C(=O)Cc1occc1Cl + hydrogen chloride, Cl", "type": "chlorination of the aromatic ring", "heat_of_reaction_kcal_per_mol": -26.7, "delta_g_kcal_per_mol": -26.1, "log10_k": 19.1}
{"reaction": "NCC(=O)C(=O)Cc1ccco1 + hydrogen, [H][H] -> NCC(O)C(=O)Cc1ccco1", "type": "hydrogenation of the C=O bond", "heat_of_reaction_kcal_per_mol": -22.3, "delta_g_kcal_per_mol": -12.2, "log10_k": 9.0}
{"reaction": "NCC(=O)C(=O)Cc1ccco1 + nitric acid, O[N+](=O)[O-] -> NCC(=O)C(=O)Cc1cc([N+](=O)[O-])co1 + water, O", "type": "nitration of the aromatic ring with nitric acid", "heat_of_reaction_kcal_per_mol": -27.0, "delta_g_kcal_per_mol": -25.4, "log10_k": 18.6}
{"reaction": "NCCC(=O)C(=O)CCc1ccccc1 + hydroxylamine, NO -> NCCC(=NO)C(=O)CCc1ccccc1 + water, O", "type": "oxime formation", "heat_of_reaction_kcal_per_mol": -13.1, "delta_g_kcal_per_mol": -12.0, "log10_k": 8.8}
{"reaction": "NCCC(=O)C(=O)CCc1ccccc1 + hydrogen cyanide, C#N -> N#CC(O)(CCc1ccccc1)C(=O)CCN", "type": "addition of hydrogen cyanide to the carbonyl group", "heat_of_reaction_kcal_per_mol": -14.6, "delta_g_kcal_per_mol": -2.2, "log10_k": 1.6}
{"reaction": "NCCC(=O)C(=O)CCc1ccccc1 + chlorine, ClCl -> NC(Cl)CC(=O)C(=O)CCc1ccccc1 + hydrogen chloride, Cl", "type": "chlorination of a saturated carbon", "heat_of_reaction_kcal_per_mol": -33.6, "delta_g_kcal_per_mol": -32.5, "log10_k": 23.8}
{"reaction": "NCCC(=O)C(=O)CCc1ccccc1 + nitric acid, O[N+](=O)[O-] -> NCCC(=O)C(=O)CCc1ccc([N+](=O)[O-])cc1 + water, O", "type": "nitration of the aromatic ring with nitric acid", "heat_of_reaction_kcal_per_mol": -32.0, "delta_g_kcal_per_mol": -29.9, "log10_k": 21.9}
{"reaction": "NCCC(=O)C(=O)CCc1ccccc1 + chlorine, ClCl -> NCCC(=O)C(=O)CC(Cl)c1ccccc1 + hydrogen chloride, Cl", "type": "chlorination of a saturated carbon", "heat_of_reaction_kcal_per_mol": -29.9, "delta_g_kcal_per_mol": -28.8, "log10_k": 21.1}
{"reaction": "NCCC(=O)C(=O)CCc1ccccc1 + methanol, CO -> COC(O)(CCN)C(=O)CCc1ccccc1", "type": "addition of methanol to the carbonyl group", "heat_of_reaction_kcal_per_mol": -12.2, "delta_g_kcal_per_mol": 2.1, "log10_k": -1.5}
{"reaction": "NCCC(=O)C(=O)CCc1ccccc1 + water, O -> NCCC(O)(O)C(=O)CCc1ccccc1", "type": "hydration of the carbonyl group", "heat_of_reaction_kcal_per_mol": -9.7, "delta_g_kcal_per_mol": 2.9, "log10_k": -2.1}
{"reaction": "NCCC(=O)C(=O)CCc1ccccc1 + methylamine, CN -> CN=C(CCN)C(=O)CCc1ccccc1 + water, O", "type": "imine formation with methylamine", "heat_of_reaction_kcal_per_mol": -5.1, "delta_g_kcal_per_mol": -3.1, "log10_k": 2.3}
{"reaction": "NCCC(=O)C(=O)CF + chlorine, ClCl -> NCC(Cl)C(=O)C(=O)CF + hydrogen chloride, Cl", "type": "chlorination of a saturated carbon", "heat_of_reaction_kcal_per_mol": -26.4, "delta_g_kcal_per_mol": -26.0, "log10_k": 19.1}
{"reaction": "NCCC(=O)C(=O)CF + hydrogen, [H][H] -> NCCC(=O)C(O)CF", "type": "hydrogenation of the C=O bond", "heat_of_reaction_kcal_per_mol": -22.8, "delta_g_kcal_per_mol": -13.2, "log10_k": 9.7}
{"reaction": "NCCC(=O)C(=O)CF + water, O -> NCCC(=O)C(O)(O)CF", "type": "hydration of the carbonyl group", "heat_of_reaction_kcal_per_mol": -12.6, "delta_g_kcal_per_mol": 0.0, "log10_k": -0.0}
{"reaction": "NCCC(=O)C(=O)CF + methane, C -> CC(=O)C(=O)CCN + fluoromethane, CF", "type": "exchange of groups with methane", "heat_of_reaction_kcal_per_mol": 0.3, "delta_g_kcal_per_mol": -1.4, "log10_k": 1.0}
{"reaction": "NCCC(=O)C(=O)CF + hydroxylamine, NO -> NCCC(=NO)C(=O)CF + water, O", "type": "oxime formation", "heat_of_reaction_kcal_per_mol": -13.9, "delta_g_kcal_per_mol": -12.7, "log10_k": 9.3}
{"reaction": "NCCC(=O)C(=O)CF + hydrogen, [H][H] -> NCCC(O)C(=O)CF", "type": "hydrogenation of the C=O bond", "heat_of_reaction_kcal_per_mol": -21.3, "delta_g_kcal_per_mol": -11.9, "log10_k": 8.7}
{"reaction": "NCCC(=O)C(=O)CF + chlorine, ClCl -> NC(Cl)CC(=O)C(=O)CF + hydrogen chloride, Cl", "type": "chlorination of a saturated carbon", "heat_of_reaction_kcal_per_mol": -34.4, "delta_g_kcal_per_mol": -33.7, "log10_k": 24.7}
{"reaction": "NCCC(=O)C(=O)CF + hydrogen cyanide, C#N -> N#CC(O)(CCN)C(=O)CF", "type": "addition of hydrogen cyanide to the carbonyl group", "heat_of_reaction_kcal_per_mol": -15.0, "delta_g_kcal_per_mol": -3.3, "log10_k": 2.4}